Computed electron affinities of radicals (isolated molecules, 298.15 K, from a machine-learned potential, ±2 kJ/mol)

| radical | anion | electron affinity (kJ/mol) |
| --- | --- | --- |
| [O]Cc1ccc(Br)cn1 | [O-]Cc1ccc(Br)cn1 | 231 |
| [O]Cc1ccc(Br)nc1 | [O-]Cc1ccc(Br)nc1 | 251 |
| [O]Cc1ccc(C(F)(F)F)nc1 | [O-]Cc1ccc(C(F)(F)F)nc1 | 260 |
| [O]Cc1ccc(C2CC2)nc1 | [O-]Cc1ccc(C2CC2)nc1 | 223 |
| [O]Cc1ccc(Cc2ccccc2)cn1 | [O-]Cc1ccc(Cc2ccccc2)cn1 | 212 |
| [O]Cc1ccc(Cl)nc1 | [O-]Cc1ccc(Cl)nc1 | 249 |